Geometry and vibrations, calculated (isolated molecules, Å, at the energy minimum)

C=CCC(=S)OC(F)(F)F, C5H5F3OS

Vibrational wavenumbers, cm⁻¹: 42, 47, 82, 108, 162, 207, 316, 336, 411, 439, 492, 556, 565, 631, 654, 736, 803, 900, 935, 949, 965, 1020, 1105, 1173, 1217, 1222, 1268, 1280, 1300, 1323, 1376, 1458, 1475, 1692, 3044, 3142, 3149, 3176, 3244
Zero-point energy: 257 kJ/mol
Entropy at 298.15 K (vibrations below 60 cm^-1 counted as 60): 420.6 J/(mol K)
Rotational constants (GHz): 1.762, 0.755, 0.617

15
C=CCC(=S)OC(F)(F)F
F -0.4881 -2.4470 2.3882
C 0.5961 1.1177 -1.0275
C 0.2047 -2.2817 1.2760
H 1.4702 0.4791 -1.0553
C -0.1392 1.1990 0.2815
H 0.7589 1.6943 -3.0435
S -2.2542 -0.5429 0.7235
H -0.6648 2.4126 -2.1084
H -0.9613 1.9050 0.2151
O 0.3723 -0.9591 0.9572
F 1.4201 -2.7657 1.4638
H 0.5443 1.5165 1.0729
F -0.3719 -2.9618 0.3016
C 0.2092 1.7753 -2.1175
C -0.6962 -0.1413 0.6723

C=CCC(=S)[S@](C)=O, C5H8OS2

Vibrational wavenumbers, cm⁻¹: 59, 68, 83, 177, 199, 211, 260, 298, 328, 389, 422, 518, 561, 682, 715, 849, 934, 954, 958, 970, 984, 1018, 1117, 1143, 1231, 1284, 1304, 1321, 1324, 1450, 1458, 1470, 1470, 1684, 3052, 3061, 3124, 3148, 3162, 3165, 3174, 3245
Zero-point energy: 317 kJ/mol
Entropy at 298.15 K (vibrations below 60 cm^-1 counted as 60): 412.2 J/(mol K)
Rotational constants (GHz): 1.567, 1.383, 0.935

16
C=CCC(=S)[S@](C)=O
H 2.1470 -0.5543 1.6380
H -0.4688 -1.5000 -2.5811
C 1.2008 -1.0793 1.5414
C -0.8395 -0.8380 -1.8117
C 0.2618 1.2700 0.6202
C -0.7181 1.2987 -0.5136
O -1.4039 -0.6240 1.5693
S 1.5706 2.1956 0.8009
C -0.2490 0.3310 -1.5717
H 1.1253 -1.8799 2.2729
H -1.6986 0.9918 -0.1500
H 1.0450 -1.4595 0.5347
S -0.1433 0.0624 1.9280
H -1.7005 -1.1551 -1.2393
H -0.7611 2.3112 -0.9108
H 0.6323 0.6295 -2.1273

C=CCC(=S)[N+](=O)[O-], C4H5NO2S

Vibrational wavenumbers, cm⁻¹: 42, 58, 74, 178, 253, 286, 348, 429, 517, 593, 645, 761, 844, 892, 947, 961, 1010, 1020, 1140, 1243, 1274, 1326, 1350, 1376, 1453, 1470, 1607, 1689, 3067, 3132, 3151, 3171, 3247
Zero-point energy: 237 kJ/mol
Entropy at 298.15 K (vibrations below 60 cm^-1 counted as 60): 387.5 J/(mol K)
Rotational constants (GHz): 2.375, 1.426, 1.073

13
C=CCC(=S)[N+](=O)[O-]
C -0.2836 -0.9368 -0.3735
H 0.2686 -0.8327 -1.3080
S -2.9837 -0.1861 -0.2708
N -0.8942 1.4574 -0.5464
H -0.7249 -1.9293 -0.3244
H 2.2304 0.1431 -0.3073
C 0.6336 -0.6792 0.7920
H 2.4639 0.0527 1.5250
O -1.2158 2.2816 0.2841
O -0.1764 1.6427 -1.5178
H 0.2498 -0.9345 1.7721
C -1.4081 0.0543 -0.3882
C 1.8405 -0.1332 0.6632